**Computed bonds broken and formed (gas phase, 298.15 K, bond dissociation enthalpies in kcal/mol, ±0.5 kcal/mol)**

CC(C)CSCC(C)(C)C + chlorine, ClCl → CC(C)Cl + CC(C)(C)CSCCl
Broken: C-C in CC(C)CSCC(C)(C)C 80.4, Cl-Cl in chlorine, ClCl 57.8
Formed: C-Cl in CC(C)Cl 85.3, C-Cl in CC(C)(C)CSCCl 76.0
ΔH = 138.2 - 161.3 = -23.1 kcal/mol

CC(=O)NCCN=O + hydrogen peroxide, OO → CC(=O)NCCO + O=NO
Broken: C-N in CC(=O)NCCN=O 41.7, O-O in hydrogen peroxide, OO 50.1
Formed: C-O in CC(=O)NCCO 96.8, N-O in O=NO 49.6
ΔH = 91.8 - 146.4 = -54.6 kcal/mol